# Conformers, computed (isolated molecules, atoms numbered as in the SMILES, hydrogens last, ±0.004 eV)

## C1CC[C@H]2N[C@H](OC[C@@]34CCC[C@@H]3CCC4)SC[C@@H]2C1

| conformer | shape | ΔE (eV) |
| --- | --- | --- |
| 1 | N5-C6-O7-C8 166°; C6-O7-C8-C9 175°; O7-C8-C9-C10 179°; N5 on C4 equatorial; C18 on C19 equatorial; C3 on C4 equatorial; O7 on C6 axial; C20 on C19 equatorial | 0.000 |
| 2 | N5-C6-O7-C8 167°; C6-O7-C8-C9 -179°; O7-C8-C9-C10 179°; N5 on C4 equatorial; C18 on C19 equatorial; C3 on C4 equatorial; O7 on C6 axial; C20 on C19 equatorial | 0.001 |
| 3 | N5-C6-O7-C8 63°; C6-O7-C8-C9 180°; O7-C8-C9-C10 -56°; N5 on C4 equatorial; C18 on C19 equatorial; C3 on C4 equatorial; O7 on C6 axial; C20 on C19 equatorial | 0.145 |

## C1CC[C@H]2N[C@@H](OC[C@@]34CCC[C@H]3CCC4)SC[C@H]2C1

| conformer | shape | ΔE (eV) |
| --- | --- | --- |
| 1 | N5-C6-O7-C8 -164°; C6-O7-C8-C9 -172°; O7-C8-C9-C10 71°; N5 on C4 equatorial; C18 on C19 axial; C3 on C4 axial; O7 on C6 axial; C20 on C19 equatorial | 0.000 |
| 2 | N5-C6-O7-C8 -70°; C6-O7-C8-C9 -176°; O7-C8-C9-C10 -54°; N5 on C4 equatorial; C18 on C19 axial; C3 on C4 axial; O7 on C6 axial; C20 on C19 equatorial | 0.052 |
| 3 | N5-C6-O7-C8 -76°; C6-O7-C8-C9 174°; O7-C8-C9-C10 67° | 0.143 |
| 4 | N5-C6-O7-C8 50°; C6-O7-C8-C9 163°; O7-C8-C9-C10 68° | 0.167 |
| 5 | N5-C6-O7-C8 -78°; C6-O7-C8-C9 178°; O7-C8-C9-C10 -178° | 0.185 |

## N[C@H]1CN(c2ccccc2)CCO1

| conformer | shape | ΔE (eV) |
| --- | --- | --- |
| 1 | H14-N1-C2-C3 177°; C3-N4-C5-C6 -55° | 0.000 |
| 2 | H14-N1-C2-C3 -180°; C3-N4-C5-C6 -1° | 0.083 |
| 3 | H14-N1-C2-C3 -174°; C3-N4-C5-C6 -173° | 0.167 |
| 4 | H14-N1-C2-C3 -48°; C3-N4-C5-C6 -56° | 0.173 |
| 5 | H14-N1-C2-C3 -64°; C3-N4-C5-C6 178° | 0.224 |

## CS(=O)(=O)CBC(F)F

| conformer | shape | ΔE (eV) |
| --- | --- | --- |
| 1 | C1-S2-C5-B6 -179°; S2-C5-B6-C7 172°; C5-B6-C7-F8 -18° | 0.000 |
| 2 | C1-S2-C5-B6 -180°; S2-C5-B6-C7 -176°; C5-B6-C7-F8 -121° | 0.003 |
| 3 | C1-S2-C5-B6 64°; S2-C5-B6-C7 175°; C5-B6-C7-F8 0° | 0.037 |

## N#CC(N)(C#N)Cc1ccc(C(F)(F)F)cc1

| conformer | shape | ΔE (eV) |
| --- | --- | --- |
| 1 | C2-C3-N4-H18 60°; C2-C3-C7-C8 66°; C3-C7-C8-C9 -87°; C10-C11-C12-F13 -29° | 0.000 |
| 2 | C2-C3-N4-H18 58°; C2-C3-C7-C8 -61°; C3-C7-C8-C9 89°; C10-C11-C12-F13 -171° | 0.032 |
| 3 | C2-C3-N4-H18 65°; C2-C3-C7-C8 -174°; C3-C7-C8-C9 -90°; C10-C11-C12-F13 -31° | 0.081 |
| 4 | C2-C3-N4-H18 179°; C2-C3-C7-C8 -60°; C3-C7-C8-C9 89°; C10-C11-C12-F13 -152° | 0.118 |

## Oc1ccc([C@H]2CO2)[nH]1

| conformer | shape | ΔE (eV) |
| --- | --- | --- |
| 1 | H10-O1-C2-C3 5°; C4-C5-C6-C7 133° | 0.000 |
| 2 | H10-O1-C2-C3 1°; C4-C5-C6-C7 -56° | 0.112 |